Acidities of C=Cc1cn[nH]n1 (calculated, gas phase, 298.15 K, ±1.8 kJ/mol):

{"ion_formed": "C=Cc1cn[n-]n1", "atom": "N", "deprotonation_enthalpy_kj_per_mol": 1429.1}